Conformers, computed (gas phase, atoms numbered as in the SMILES, hydrogens last, machine-learned potential, ±0.4 kJ/mol)

CC/C=C\c1ccc(C#N)cc1

| conformer | shape | energy above the lowest (kJ/mol) |
| --- | --- | --- |
| 1 | C1-C2-C3-C4 -110°; C3-C4-C5-C6 -141° | 0.0 |
| 2 | C1-C2-C3-C4 137°; C3-C4-C5-C6 -142° | 0.1 |
| 3 | C1-C2-C3-C4 65°; C3-C4-C5-C6 30° | 8.0 |

CC/C=C/c1ccc(C)cc1

| conformer | shape | energy above the lowest (kJ/mol) |
| --- | --- | --- |
| 1 | C1-C2-C3-C4 -119°; C3-C4-C5-C6 -168° | 0.0 |
| 2 | C1-C2-C3-C4 0°; C3-C4-C5-C6 -168° | 0.8 |

CC/C=C\c1ccc(C)cc1

| conformer | shape | energy above the lowest (kJ/mol) |
| --- | --- | --- |
| 1 | C1-C2-C3-C4 -111°; C3-C4-C5-C6 -140° | 0.0 |
| 2 | C1-C2-C3-C4 -110°; C3-C4-C5-C6 -141° | 0.0 |
| 3 | C1-C2-C3-C4 -137°; C3-C4-C5-C6 -38° | 0.1 |
| 4 | C1-C2-C3-C4 -138°; C3-C4-C5-C6 -38° | 0.1 |

CC/C=C/c1ccncc1

| conformer | shape | energy above the lowest (kJ/mol) |
| --- | --- | --- |
| 1 | C1-C2-C3-C4 -117°; C3-C4-C5-C6 17° | 0.0 |
| 2 | C1-C2-C3-C4 1°; C3-C4-C5-C6 -7° | 0.3 |

CC/C=C\c1ccncc1

| conformer | shape | energy above the lowest (kJ/mol) |
| --- | --- | --- |
| 1 | C1-C2-C3-C4 -110°; C3-C4-C5-C6 -140° | 0.0 |
| 2 | C1-C2-C3-C4 -136°; C3-C4-C5-C6 143° | 0.2 |
| 3 | C1-C2-C3-C4 -114°; C3-C4-C5-C6 86° | 6.1 |
| 4 | C1-C2-C3-C4 -2°; C3-C4-C5-C6 -79° | 16.9 |

CN(C)/C=C/C(=O)O

| conformer | shape | energy above the lowest (kJ/mol) |
| --- | --- | --- |
| 1 | C1-N2-C4-C5 -160°; C4-C5-C6-O7 1°; C5-C6-O8-H17 180° | 0.0 |
| 2 | C1-N2-C4-C5 159°; C4-C5-C6-O7 179°; C5-C6-O8-H17 179° | 2.8 |
| 3 | C1-N2-C4-C5 161°; C4-C5-C6-O7 -1°; C5-C6-O8-H17 1° | 21.8 |

17
CN(C)/C=C/C(=O)O conformer 1, 0.0 kJ/mol
C 0.4422 -1.0960 2.0701
N 0.6514 -0.5191 0.7592
C 1.4258 -1.2992 -0.1776
C -0.2436 0.3765 0.2845
C -0.4289 0.7354 -1.0073
C -1.4056 1.7727 -1.2936
O -2.0779 2.3833 -0.4911
O -1.5107 2.0089 -2.6261
H 1.4021 -1.3326 2.5259
H -0.1551 -2.0114 2.0215
H -0.0747 -0.3778 2.7009
H 2.1947 -1.8437 0.3644
H 1.9079 -0.6403 -0.8968
H 0.8025 -2.0145 -0.7241
H -0.8532 0.8654 1.0350
H 0.0990 0.2902 -1.8344
H -2.1761 2.7021 -2.7104

17
CN(C)/C=C/C(=O)O conformer 2, 2.8 kJ/mol
C -1.7701 -1.2451 -0.7474
N -0.5392 -0.4849 -0.7939
C 0.5234 -1.0281 -1.6078
C -0.2194 0.3072 0.2583
C 1.0153 0.7652 0.5730
C 1.2343 1.6735 1.6827
O 2.3122 2.1069 2.0218
O 0.0996 2.0194 2.3525
H -2.5118 -0.6961 -0.1728
H -2.1506 -1.3915 -1.7566
H -1.6265 -2.2259 -0.2838
H 1.1754 -0.2263 -1.9481
H 1.1265 -1.7566 -1.0558
H 0.0894 -1.5158 -2.4767
H -1.0597 0.6026 0.8726
H 1.9022 0.4876 0.0273
H 0.3989 2.6079 3.0548

17
CN(C)/C=C/C(=O)O conformer 3, 21.8 kJ/mol
C 0.4533 2.3196 0.0770
N -0.2176 1.0468 -0.0837
C -1.5101 0.9072 0.5441
C 0.5137 -0.0602 -0.3369
C 0.1286 -1.3484 -0.1755
C 1.0681 -2.3982 -0.5731
O 2.1597 -2.2192 -1.0489
O 0.6401 -3.6745 -0.3642
H 1.3726 2.3168 -0.5022
H -0.1862 3.1223 -0.2861
H 0.7008 2.5181 1.1237
H -2.1128 0.1875 -0.0069
H -2.0189 1.8676 0.5293
H -1.4230 0.5681 1.5815
H 1.5070 0.1156 -0.7322
H -0.8312 -1.6135 0.2438
H -0.2441 -3.6555 0.0101